## Calculated tautomeric equilibria (gas phase, 298.15 K, ±0.02 eV)

tautomer A: tautomer B, ΔH (A to B) (eV), ΔG (A to B) (eV), B at equilibrium (%)
- C=CCc1cc(NC(C)=O)[nH]n1: C=CCc1cc(N=C(C)O)n[nH]1, 0.238, 0.276, <1
- C=CCc1cc(NC(C)=O)[nH]n1: C=CCC1=NNC(=NC(C)=O)C1, 0.596, 0.607, <1
- C=CCc1cc(NC(C)=O)[nH]n1: C=CC=C1CC(=NC(=C)O)NN1, 2.100, 2.130, <1
- C=CCc1cc(NC(C)=O)[nH]n1: CC=Cc1cc(=NC(C)=O)[nH][nH]1, 0.514, 0.532, <1